Computed forces (kcal/mol/Å, ±0.2) and positions (Å), distorted molecules. Atoms in the order of the SMILES, hydrogens last

CC#CCC(=O)OO[N+](=O)[O-]:

Energy above the relaxed shape: 94.3 kcal/mol

Forces:
C1 0.3 0.7 0.2
C2 -0.7 0.5 -2.7
C3 13.2 8.2 5.3
C4 -127.1 -84.8 -57.6
C5 235.6 110.9 357.0
O6 -82.6 -35.3 -153.3
O7 -1.7 29.6 -151.8
O8 3.6 -8.8 18.1
N9 -12.0 10.0 10.4
O10 6.3 -3.2 -3.4
O11 0.4 -6.7 -2.8
H12 -0.1 0.1 -0.1
H13 0.0 -0.5 -0.3
H14 -0.1 0.3 -0.7
H15 -15.1 -5.6 -6.8
H16 -20.0 -15.3 -11.4

Positions:
C1 -1.702 -2.640 2.136
C2 -1.270 -1.805 1.020
C3 -0.908 -1.114 0.104
C4 -0.454 -0.273 -0.994
C5 0.612 0.492 -0.943
O6 1.250 0.737 0.435
O7 1.226 1.122 -1.809
O8 2.370 1.895 -1.561
N9 1.941 3.228 -1.045
O10 0.773 3.406 -0.923
O11 2.898 3.902 -0.846
H12 -2.712 -2.376 2.444
H13 -1.692 -3.691 1.858
H14 -1.038 -2.504 2.988
H15 -1.231 0.432 -1.297
H16 -0.212 -0.866 -1.877

CC(=O)OCC(=O)C(=O)CCCl:

Energy above the relaxed shape: 168.5 kcal/mol

Forces:
C1 -20.8 109.4 -267.8
C2 -88.3 -145.1 80.3
O3 37.1 55.4 -28.1
O4 73.4 -16.0 -32.5
C5 -471.0 -220.9 -124.0
C6 40.0 -65.5 150.6
O7 -16.5 7.8 -42.5
C8 45.9 49.1 18.9
O9 -36.8 -56.2 -73.5
C10 -96.8 39.1 79.5
C11 9.6 -78.8 -152.8
Cl12 -12.5 0.5 18.0
H13 -21.2 -63.2 184.3
H14 76.3 14.4 38.2
H15 -17.1 -10.1 17.1
H16 421.8 303.4 77.4
H17 -4.6 -3.3 4.1
H18 20.7 0.5 -27.1
H19 36.9 21.1 -7.0
H20 1.8 23.6 57.2
H21 22.2 34.8 29.7

Positions:
C1 1.401 -3.884 0.697
C2 1.462 -2.259 0.583
O3 2.236 -1.583 0.065
O4 0.329 -1.912 1.414
C5 0.335 -0.595 1.595
C6 -0.370 0.092 -0.117
O7 -0.679 -0.798 -0.824
C8 -0.503 1.555 -0.034
O9 -0.152 2.217 0.992
C10 -0.707 2.077 -1.431
C11 -1.314 3.580 -1.179
Cl12 -2.949 3.538 -0.654
H13 1.238 -4.200 1.553
H14 0.314 -4.146 0.048
H15 2.284 -4.206 0.107
H16 0.939 -0.072 1.713
H17 -0.498 -0.307 2.225
H18 0.237 2.057 -1.890
H19 -1.563 1.422 -1.815
H20 -1.358 3.776 -2.346
H21 -0.622 4.130 -0.656

CC#CCC(=O)O/N=C/c1ccccc1:

Energy above the relaxed shape: 10.4 kcal/mol

Forces:
C1 16.0 -24.8 -50.5
C2 -30.0 51.8 30.1
C3 10.7 -18.5 -16.7
C4 25.1 1.8 -5.6
C5 -15.8 5.7 18.0
O6 0.3 -2.7 -6.6
O7 -4.2 -6.0 -5.5
N8 10.2 7.8 -57.4
C9 -34.8 -9.3 61.2
C10 11.8 -9.8 21.1
C11 29.0 14.3 -86.1
C12 -67.4 2.2 -18.6
C13 -7.9 -9.6 62.8
C14 31.5 7.4 -21.2
C15 -5.7 0.9 -5.1
H16 -8.1 -2.4 20.3
H17 0.2 -1.9 2.4
H18 8.0 -1.3 11.7
H19 -5.8 -7.4 2.5
H20 -3.8 0.9 5.5
H21 16.8 7.0 -0.5
H22 4.9 -6.1 48.2
H23 21.2 -0.7 5.1
H24 4.7 1.2 -11.3
H25 -7.5 -0.6 -6.9
H26 0.6 0.0 3.1

Positions:
C1 1.279 -3.067 1.997
C2 0.589 -1.896 2.386
C3 -0.011 -0.927 2.818
C4 -0.775 0.262 3.216
C5 -2.180 0.264 2.701
O6 -3.131 0.169 3.426
O7 -2.400 0.448 1.376
N8 -1.214 0.647 0.677
C9 -1.441 0.643 -0.622
C10 -0.397 0.870 -1.584
C11 0.939 0.872 -1.167
C12 1.976 1.046 -2.146
C13 1.604 1.208 -3.530
C14 0.242 1.156 -3.853
C15 -0.742 0.989 -2.914
H16 1.757 -2.924 0.989
H17 0.585 -3.896 1.870
H18 2.056 -3.369 2.670
H19 -0.243 1.160 2.861
H20 -0.837 0.303 4.294
H21 -2.483 0.422 -0.938
H22 1.233 0.736 -0.190
H23 2.985 1.081 -1.840
H24 2.371 1.357 -4.255
H25 0.001 1.281 -4.891
H26 -1.778 0.956 -3.228